Calculated vibrations of C[C@@H](c1nncc2c1NCCCC2)c1nccc2ccccc12, C19H20N4 (isolated molecules, harmonic):

Harmonic vibrations (cm^-1): 16, 44, 58, 82, 102, 134, 160, 172, 183, 197, 217, 243, 250, 280, 284, 331, 341, 370, 398, 421, 447, 450, 473, 502, 516, 534, 535, 579, 595, 620, 631, 647, 660, 714, 751, 766, 806, 808, 815, 820, 831, 833, 842, 873, 893, 894, 902, 939, 956, 979, 990, 993, 1003, 1012, 1015, 1041, 1047, 1059, 1089, 1101, 1114, 1122, 1134, 1144, 1162, 1187, 1194, 1214, 1224, 1238, 1268, 1279, 1288, 1289, 1305, 1325, 1333, 1338, 1375, 1383, 1388, 1391, 1398, 1403, 1413, 1418, 1423, 1455, 1456, 1477, 1487, 1492, 1493, 1500, 1501, 1505, 1544, 1551, 1593, 1610, 1632, 1641, 1669, 2978, 3017, 3029, 3032, 3052, 3075, 3076, 3082, 3084, 3089, 3129, 3139, 3168, 3178, 3179, 3190, 3197, 3199, 3208, 3531
Zero-point energy: 226.2 kcal/mol
Entropy at 298.15 K (vibrations below 60 cm^-1 counted as 60): 570.3 J/(mol K)
Rotational constants (GHz): 0.399, 0.211, 0.189